# Reaction enthalpies from bond strengths (calculated, gas phase, 298.15 K, bond dissociation enthalpies in kcal/mol, ±0.4 kcal/mol)

BCCC=C + Cl (hydrogen chloride) -> C=CCCl + BC: ΔH 4.4 kcal/mol
  broken: C-C in BCCC=C 65.4, Cl-H in Cl (hydrogen chloride) 103.0
  formed: C-Cl in C=CCCl 69.4, C-H in BC 94.6

CCC(=O)CBr + ClCl (chlorine) -> Cl (hydrogen chloride) + CCC(=O)C(Cl)Br: ΔH -25.4 kcal/mol
  broken: H-C in CCC(=O)CBr 90.8, Cl-Cl in ClCl (chlorine) 57.8
  formed: H-Cl in Cl (hydrogen chloride) 103.0, C-Cl in CCC(=O)C(Cl)Br 71.0